Computed positions (Å), relaxed molecules. Atoms in the order of the SMILES, hydrogens last

Positions:
C1 -1.542 -1.477 -1.630
C2 -2.185 -0.356 -1.313
C3 -1.692 0.624 -0.293
O4 -0.388 0.331 0.176
C5 0.616 0.714 -0.675
C6 1.884 0.366 -0.465
C7 2.359 -0.508 0.653
C8 2.888 -1.847 0.139
S9 -2.827 0.615 1.102
C10 -2.190 2.055 1.975
H11 -0.605 -1.736 -1.157
H12 -1.944 -2.153 -2.369
H13 -3.125 -0.100 -1.786
H14 -1.697 1.636 -0.715
H15 0.310 1.322 -1.518
H16 2.608 0.728 -1.184
H17 3.153 0.005 1.200
H18 1.543 -0.675 1.353
H19 3.267 -2.460 0.955
H20 3.697 -1.698 -0.577
H21 2.097 -2.401 -0.365
H22 -2.783 2.165 2.879
H23 -1.149 1.900 2.243
H24 -2.294 2.953 1.369

Bonds of each atom but hydrogen, with their lengths:
C1: C2 1.331, H11 1.081, H12 1.079
C2: C1 1.331, C3 1.498, H13 1.083
C3: C2 1.498, O4 1.416, S9 1.798, H14 1.096
O4: C3 1.416, C5 1.371
C5: O4 1.371, C6 1.332, H15 1.083
C6: C5 1.332, C7 1.496, H16 1.083
C7: C6 1.496, C8 1.529, H17 1.092, H18 1.088
C8: C7 1.529, H19 1.089, H20 1.091, H21 1.089
S9: C3 1.798, C10 1.800
C10: S9 1.800, H22 1.087, H23 1.086, H24 1.088

Double bonds: C1=C2, C5=C6

SMILES: C=C[C@H](O/C=C\CC)SC


Positions:
C1 -0.292 2.234 -0.139
C2 0.396 1.222 0.403
C3 1.239 0.260 -0.402
B4 -0.030 -0.533 -0.833
C5 -0.694 -1.604 0.098
O6 0.008 -1.753 1.334
H7 -0.204 2.470 -1.192
H8 -0.934 2.861 0.462
H9 0.264 0.985 1.450
H10 1.763 0.767 -1.207
H11 1.924 -0.279 0.246
H12 -0.569 -0.291 -1.869
H13 -0.699 -2.547 -0.468
H14 -1.747 -1.355 0.269
H15 -0.425 -2.436 1.847

Bonds of each atom but hydrogen, with their lengths:
C1: C2 1.338, H7 1.083, H8 1.080
C2: C1 1.338, C3 1.511, H9 1.082
C3: C2 1.511, B4 1.557, H10 1.086, H11 1.086
B4: C3 1.557, C5 1.567, H12 1.193
C5: B4 1.567, O6 1.429, H13 1.100, H14 1.095
O6: C5 1.429, H15 0.958

Double bond: C1=C2

SMILES: C=CCBCO